Computed conformers (gas phase, atoms numbered as in the SMILES, hydrogens last, ±0.004 eV):

**CCO[C@H]1C[C@@H]([C@@H](C)B(O)O)CCN1**

| conformer | shape | relative energy (eV) |
| --- | --- | --- |
| 1 | C1-C2-O3-C4 178°; C2-O3-C4-C5 166°; C5-C6-C7-C8 -178°; C6-C7-B9-O10 -57°; C7-B9-O10-H28 -179°; O3 on C4 equatorial; C7 on C6 equatorial | 0.000 |
| 2 | C1-C2-O3-C4 179°; C2-O3-C4-C5 166°; C5-C6-C7-C8 -64°; C6-C7-B9-O10 -4°; C7-B9-O10-H28 -179°; O3 on C4 equatorial; C7 on C6 equatorial | 0.167 |
| 3 | C1-C2-O3-C4 -169°; C2-O3-C4-C5 171°; C5-C6-C7-C8 179°; C6-C7-B9-O10 -66°; C7-B9-O10-H28 -1°; O3 on C4 equatorial; C7 on C6 equatorial | 0.169 |
| 4 | C1-C2-O3-C4 176°; C2-O3-C4-C5 78°; C5-C6-C7-C8 180°; C6-C7-B9-O10 138°; C7-B9-O10-H28 176°; O3 on C4 equatorial; C7 on C6 equatorial | 0.198 |
| 5 | C1-C2-O3-C4 175°; C2-O3-C4-C5 77°; C5-C6-C7-C8 60°; C6-C7-B9-O10 -135°; C7-B9-O10-H28 -179°; O3 on C4 equatorial; C7 on C6 equatorial | 0.218 |

**Oc1cc2ccccc2o1**

| conformer | shape | relative energy (eV) |
| --- | --- | --- |
| 1 | H11-O1-C2-C3 -180° | 0.000 |
| 2 | H11-O1-C2-C3 0° | 0.041 |

16
Oc1cc2ccccc2o1 conformer 1, 0.000 eV
O 0.8883 -0.4932 3.4203
C 0.6505 -0.2238 2.1347
C 1.2795 0.6079 1.2779
C 0.5655 0.4644 0.0317
C 0.6749 1.0120 -1.2469
C -0.2294 0.6048 -2.2204
C -1.2323 -0.3298 -1.9423
C -1.3607 -0.8882 -0.6736
C -0.4498 -0.4657 0.2718
O -0.3962 -0.8929 1.5799
H 0.2404 -1.1384 3.7180
H 2.1262 1.2282 1.5047
H 1.4450 1.7341 -1.4776
H -0.1575 1.0177 -3.2165
H -1.9178 -0.6251 -2.7231
H -2.1266 -1.6118 -0.4387

16
Oc1cc2ccccc2o1 conformer 2, 0.041 eV
O 0.2311 3.3662 -1.1016
C 0.1134 2.1486 -0.5623
C -0.1693 1.6930 0.6810
C -0.1331 0.2549 0.5639
C -0.3223 -0.8225 1.4296
C -0.1944 -2.1088 0.9194
C 0.1150 -2.3344 -0.4263
C 0.3067 -1.2738 -1.3068
C 0.1751 -0.0080 -0.7737
O 0.3264 1.1687 -1.4671
H 0.0694 4.0193 -0.4173
H -0.3721 2.2900 1.5520
H -0.5622 -0.6641 2.4713
H -0.3364 -2.9558 1.5755
H 0.2069 -3.3478 -0.7890
H 0.5458 -1.4253 -2.3485

**COCCC(=O)C[C@H](O)N(C)C**

| conformer | shape | relative energy (eV) |
| --- | --- | --- |
| 1 | C1-O2-C3-C4 -180°; O2-C3-C4-C5 179°; C3-C4-C5-O6 7°; C4-C5-C7-C8 -165°; C5-C7-C8-O9 -65°; hydrogen bond O9-H···O6 2.07 Å | 0.000 |
| 2 | C1-O2-C3-C4 -179°; O2-C3-C4-C5 57°; C3-C4-C5-O6 -140°; C4-C5-C7-C8 -179°; C5-C7-C8-O9 -62°; hydrogen bond O9-H···O6 2.10 Å | 0.021 |
| 3 | C1-O2-C3-C4 -178°; O2-C3-C4-C5 47°; C3-C4-C5-O6 -126°; C4-C5-C7-C8 -138°; C5-C7-C8-O9 -68°; hydrogen bond O9-H···O6 1.98 Å | 0.041 |
| 4 | C1-O2-C3-C4 -179°; O2-C3-C4-C5 -176°; C3-C4-C5-O6 -81°; C4-C5-C7-C8 -165°; C5-C7-C8-O9 -64°; hydrogen bond O9-H···O6 2.08 Å | 0.054 |
| 5 | C1-O2-C3-C4 78°; O2-C3-C4-C5 61°; C3-C4-C5-O6 72°; C4-C5-C7-C8 -174°; C5-C7-C8-O9 -64°; hydrogen bond O9-H···O6 2.11 Å | 0.067 |

**CC(=O)SCc1ccccc1**

| conformer | shape | relative energy (eV) |
| --- | --- | --- |
| 1 | C1-C2-S4-C5 178°; C2-S4-C5-C6 -93°; S4-C5-C6-C7 86° | 0.000 |
| 2 | C1-C2-S4-C5 -179°; C2-S4-C5-C6 -94°; S4-C5-C6-C7 -94° | 0.002 |
| 3 | C1-C2-S4-C5 174°; C2-S4-C5-C6 -81°; S4-C5-C6-C7 106° | 0.008 |
| 4 | C1-C2-S4-C5 -177°; C2-S4-C5-C6 174°; S4-C5-C6-C7 -86° | 0.037 |
| 5 | C1-C2-S4-C5 180°; C2-S4-C5-C6 -180°; S4-C5-C6-C7 -89° | 0.044 |